Computed isomers (isolated molecules, 298.15 K):

**C7H13NO2 (±0.009 eV)**

| isomer | ΔH relative to the lowest isomer listed (eV) |
| --- | --- |
| CCCC(=O)/N=C/COC | 0.000 |
| CCCC(=O)/N=C\COC | 0.018 |

**C3H4N2O2 (±0.014 eV)**

| isomer | ΔH relative to the lowest isomer listed (eV) |
| --- | --- |
| OCc1ncno1 | 0.000 |
| COc1ncno1 | 0.134 |
| COc1ncon1 | 0.244 |
| OCc1conn1 | 0.722 |
| ONc1cnoc1 | 2.041 |

**C8H10N4O2S (±0.03 eV)**

| isomer | ΔH relative to the lowest isomer listed (eV) |
| --- | --- |
| CC(=O)Nc1cc(NC(C)=O)nc(S)n1 | 0.000 |
| CCc1cc(S(N)(=O)=O)c2n[nH]nc2c1 | 2.416 |
| CS(=O)(=O)c1ccn(Cc2cnc[nH]2)n1 | 2.590 |
| C#Cc1nc(CC)nc(S(N)(=O)=O)c1N | 3.176 |
| Cc1nc(CN)sc1NC#CN(O)C=O | 5.418 |

**C8H14N2O3S (±0.01 eV)**

| isomer | ΔH relative to the lowest isomer listed (eV) |
| --- | --- |
| C#C[C@@H]1C[C@H](S(N)(=O)=O)C[C@@H](OC)N1 | 0.000 |
| C#C[C@@H]1C[C@@H](S(N)(=O)=O)C[C@H](OC)N1 | 0.048 |
| C#C[C@@H]1C[C@H](S(N)(=O)=O)C[C@H](OC)N1 | 0.107 |
| C#C[C@@H]1C[C@@H](S(N)(=O)=O)C[C@@H](OC)N1 | 0.108 |

**C14H18N2Si (±0.03 eV)**

| isomer | ΔH relative to the lowest isomer listed (eV) |
| --- | --- |
| C[Si](C)(C)c1ncccc1-c1ccc(N)cc1 | 0.000 |
| C[Si](C)(C)c1ccnc(Cc2ccccc2)n1 | 0.081 |

**C10H13F3O (±0.03 eV)**

| isomer | ΔH relative to the lowest isomer listed (eV) |
| --- | --- |
| CC(C)[C@H]1C=C[C@H](OC(F)(F)F)C=C1 | 0.000 |
| C=CC[C@@H]1CCC=C[C@H]1OC(F)(F)F | 0.104 |
| CC#C[C@H]1CC[C@H](OC(F)(F)F)CC1 | 0.405 |
| C=C[C@@H](OC/C=C/C(F)(F)F)C1CC1 | 1.730 |